# Calculated enthalpies of isomers (isolated molecules, 298.15 K)

## C11H20ClF3N2 (±0.012 eV)

isomer: relative enthalpy (eV)
CN(C)[C@@H]1[C@H](C(F)(F)F)CCC[C@H](N)C[C@@H]1Cl: 0.226
CN(C)[C@@H]1[C@H](C(F)(F)F)CCC[C@@H](N)C[C@@H]1Cl: 0.187
CN(C)[C@@H]1[C@@H](Cl)C[C@@H](N)CCC[C@@H]1C(F)(F)F: 0.000
CN(C)[C@@H]1[C@H](Cl)C[C@H](N)CCC[C@H]1C(F)(F)F: 0.159

## C10H10F3NO3S (±0.03 eV)

CS(=O)(=O)[C@@H](Cc1ccc(C(F)(F)F)cc1)N=O: 2.862
CS(=O)(=O)c1cccc(C(=O)NCC(F)(F)F)c1: 0.016
CS(=O)(=O)[C@@H](NC(=O)c1ccccc1)C(F)(F)F: 0.247
CS(=O)(=O)CNC(=O)c1cccc(C(F)(F)F)c1: 0.000
CS(=O)(=O)C[C@@H](N=O)c1ccc(C(F)(F)F)cc1: 2.708

## C11H16N6O2 (±0.013 eV)

O=C(Nc1cncnn1)N[C@@H]1OC[C@@H]2NCCC[C@H]21: 0.076
O=C(Nc1cncnn1)N[C@@H]1OC[C@@H]2NCCC[C@@H]21: 0.118
O=C(Nc1cncnn1)N[C@@H]1OC[C@H]2NCCC[C@@H]12: 0.000
O=C(Nc1cncnn1)N[C@@H]1OC[C@H]2NCCC[C@H]12: 0.085

## C7H16O2Si (±0.02 eV)

OCC[SiH2]OCC1CCC1: 0.949
CC(=O)CCO[SiH2]C(C)C: 0.000

## C12H15N7O2 (±0.04 eV)

CC(=O)c1cncc(NCO)c1/N=C/n1nccc1NN: 1.712
O=C(Nc1ncccn1)c1cc(OC2NCCCN2)n[nH]1: 0.000
Cc1cnc(NCc2cncn2C#N)c(OCN)c1NO: 2.236

## C12H11N3O4 (±0.013 eV)

C#CNC(=O)c1cc(O)cc(NC(=O)C/C=N\O)c1: 0.000
C#CNC(=O)c1cc(O)cc(NC(=O)C/C=N/O)c1: 0.061